## Electron affinities of radicals, calculated (isolated molecules, 298.15 K, ±2 kJ/mol)

radical: anion; electron affinity (kJ/mol)
- CC(C)(C)C1CCC(=O)[C](C2CC2)C1: CC(C)(C)C1CCC(=O)[C-](C2CC2)C1; 144.8
- CC(C)C1CCC=C[C]1C(=O)O: CC(C)C1CCC=C[C-]1C(=O)O; 166.0
- CC(C)(C)C1C[CH]C(=O)C(C2CC2)C1: CC(C)(C)C1C[CH-]C(=O)C(C2CC2)C1; 168.2
- CC(C)C1CCC=CC1C([O])=O: CC(C)C1CCC=CC1C(=O)[O-]; 342.9